Calculated electron affinities of radicals (isolated molecules, 298.15 K, machine-learned potential, ±0.5 kcal/mol)

radical	anion	electron affinity (kcal/mol)
O=C1[CH]CCCN1CO	O=C1[CH-]CCCN1CO	39.1
[O]CN1CCCCC1=O	O=C1CCCCN1C[O-]	55.8
C=CCCC(C)OC(=O)[CH]C(=C)C	C=CCCC(C)OC(=O)[CH-]C(=C)C	43.9
FC(F)(F)c1ccnc([S])c1	FC(F)(F)c1ccnc([S-])c1	69.5
C=C[C](C#N)OC(=O)Cc1ccc(OC)cc1	C=C[C-](C#N)OC(=O)Cc1ccc(OC)cc1	43.5
C=CC(C#N)OC(=O)[CH]c1ccc(OC)cc1	C=CC(C#N)OC(=O)[CH-]c1ccc(OC)cc1	53.1